**Electron affinities of radicals (calculated, isolated molecules, 298.15 K, machine-learned potential, ±0.5 kcal/mol)**

radical,anion,electron affinity (kcal/mol)
CSC1CO[C](C#N)C1,CSC1CO[C-](C#N)C1,29.5
C=C=C[NH],C=C=C[NH-],31.5
C=CC(C[NH])OC=N,C=CC(C[NH-])OC=N,31.8
C=C[C](C)S(C)=O,C=C[C-](C)S(C)=O,36.9
O=C(O)[CH]CCC1CC1,O=C(O)[CH-]CCC1CC1,39.2
[CH2]S(=O)C(C)C=C,C=CC(C)S([CH2-])=O,42.2
[CH2]S(=O)C=CC=C=O,[CH2-]S(=O)C=CC=C=O,45.9
O=NCC[CH]C(=O)O,O=NCC[CH-]C(=O)O,47.6
C=CC[N]C(=O)OCN,C=CC[N-]C(=O)OCN,63.8
[O]C(=O)CCCC1CC1,O=C([O-])CCCC1CC1,78.7
[O]C(=O)CCCN=O,O=NCCCC(=O)[O-],85.7
CCP([O])(=O)O,CCP(=O)([O-])O,95.3